**Calculated deprotonation enthalpy by substituent (isolated molecules, 298.15 K, ±0.03 eV)**

| substituent | molecule | product | deprotonation enthalpy (eV) |
| --- | --- | --- | --- |
| carboxy | O=C(O)N1CC(c2ccccc2)CC1=O | O=C(O)N1CC(c2ccccc2)[CH-]C1=O | 14.964 |
| nitro | O=C1CC(c2ccccc2)CN1[N+](=O)[O-] | O=C1[CH-]C(c2ccccc2)CN1[N+](=O)[O-] | 15.082 |
| cyano | N#CN1CC(c2ccccc2)CC1=O | N#CN1CC(c2ccccc2)[CH-]C1=O | 15.188 |
| methylsulfonyl | CS(=O)(=O)N1CC(c2ccccc2)CC1=O | CS(=O)(=O)N1CC(c2ccccc2)[CH-]C1=O | 15.223 |
| formyl | O=CN1CC(c2ccccc2)CC1=O | O=CN1CC(c2ccccc2)[CH-]C1=O | 15.282 |
| acetoxy | CC(=O)ON1CC(c2ccccc2)CC1=O | CC(=O)ON1CC(c2ccccc2)[CH-]C1=O | 15.305 |
| carbamoyl | NC(=O)N1CC(c2ccccc2)CC1=O | NC(=O)N1CC(c2ccccc2)[CH-]C1=O | 15.364 |
| fluoro | O=C1CC(c2ccccc2)CN1F | O=C1[CH-]C(c2ccccc2)CN1F | 15.377 |
| acetyl | CC(=O)N1CC(c2ccccc2)CC1=O | CC(=O)N1CC(c2ccccc2)[CH-]C1=O | 15.397 |
| trifluoromethyl | O=C1CC(c2ccccc2)CN1C(F)(F)F | O=C1[CH-]C(c2ccccc2)CN1C(F)(F)F | 15.413 |
| bromo | O=C1CC(c2ccccc2)CN1Br | O=C1[CH-]C(c2ccccc2)CN1Br | 15.498 |
| chloro | O=C1CC(c2ccccc2)CN1Cl | O=C1[CH-]C(c2ccccc2)CN1Cl | 15.507 |
| acetamido | CC(=O)NN1CC(c2ccccc2)CC1=O | CC(=O)NN1CC(c2ccccc2)[CH-]C1=O | 15.521 |
| hydroxy | O=C1CC(c2ccccc2)CN1O | O=C1[CH-]C(c2ccccc2)CN1O | 15.528 |
| methoxycarbonyl | COC(=O)N1CC(c2ccccc2)CC1=O | COC(=O)N1CC(c2ccccc2)[CH-]C1=O | 15.538 |
| ethynyl | C#CN1CC(c2ccccc2)CC1=O | C#CN1CC(c2ccccc2)[CH-]C1=O | 15.611 |
| mercapto | O=C1CC(c2ccccc2)CN1S | O=C1[CH-]C(c2ccccc2)CN1S | 15.671 |
| phenyl | O=C1CC(c2ccccc2)CN1c1ccccc1 | O=C1[CH-]C(c2ccccc2)CN1c1ccccc1 | 15.672 |
| methoxy | CON1CC(c2ccccc2)CC1=O | CON1CC(c2ccccc2)[CH-]C1=O | 15.673 |
| hydroxymethyl | O=C1CC(c2ccccc2)CN1CO | O=C1[CH-]C(c2ccccc2)CN1CO | 15.681 |
| vinyl | C=CN1CC(c2ccccc2)CC1=O | C=CN1CC(c2ccccc2)[CH-]C1=O | 15.713 |
| methylthio | CSN1CC(c2ccccc2)CC1=O | CSN1CC(c2ccccc2)[CH-]C1=O | 15.718 |
| amino | NN1CC(c2ccccc2)CC1=O | NN1CC(c2ccccc2)[CH-]C1=O | 15.845 |
| aminomethyl | NCN1CC(c2ccccc2)CC1=O | NCN1CC(c2ccccc2)[CH-]C1=O | 15.856 |
| dimethylamino | CN(C)N1CC(c2ccccc2)CC1=O | CN(C)N1CC(c2ccccc2)[CH-]C1=O | 15.866 |
| cyclopropyl | O=C1CC(c2ccccc2)CN1C1CC1 | O=C1[CH-]C(c2ccccc2)CN1C1CC1 | 15.963 |
| tert-butyl | CC(C)(C)N1CC(c2ccccc2)CC1=O | CC(C)(C)N1CC(c2ccccc2)[CH-]C1=O | 15.983 |
| ethyl | CCN1CC(c2ccccc2)CC1=O | CCN1CC(c2ccccc2)[CH-]C1=O | 16.008 |
| methyl | CN1CC(c2ccccc2)CC1=O | CN1CC(c2ccccc2)[CH-]C1=O | 16.023 |
| isopropyl | CC(C)N1CC(c2ccccc2)CC1=O | CC(C)N1CC(c2ccccc2)[CH-]C1=O | 16.029 |
| H | O=C1CC(c2ccccc2)CN1 | O=C1[CH-]C(c2ccccc2)CN1 | 16.035 |